## Geometry and vibrations (calculated, gas phase, Å, at the energy minimum)

### CC(=O)[C@@]1(SCO)C[C@H](Cl)[C@@H](CO)[C@@](C)(N(C)C)C1, C13H24ClNO3S

Harmonic vibrations (cm^-1): 35, 52, 58, 75, 101, 119, 148, 151, 166, 167, 178, 196, 214, 221, 235, 247, 256, 267, 291, 298, 303, 328, 335, 350, 356, 360, 383, 404, 423, 454, 472, 499, 522, 543, 561, 569, 589, 611, 691, 709, 727, 778, 846, 879, 892, 904, 925, 932, 981, 988, 996, 1032, 1040, 1065, 1071, 1080, 1086, 1112, 1117, 1119, 1137, 1168, 1188, 1192, 1208, 1214, 1222, 1238, 1247, 1264, 1287, 1295, 1307, 1315, 1331, 1333, 1360, 1364, 1372, 1392, 1402, 1410, 1432, 1446, 1462, 1465, 1473, 1475, 1487, 1489, 1492, 1499, 1499, 1508, 1514, 1519, 1525, 1535, 1734, 2964, 2981, 3035, 3042, 3042, 3048, 3050, 3055, 3058, 3083, 3091, 3092, 3110, 3117, 3120, 3122, 3126, 3127, 3131, 3141, 3166, 3172, 3776, 3850
Zero-point energy: 10.031 eV
Entropy at 298.15 K (vibrations below 60 cm^-1 counted as 60): 622.4 J/(mol K)
Rotational constants (GHz): 0.465, 0.239, 0.207

43
C13H24ClNO3S
C -1.421 -2.554 -1.060
C -0.726 -1.314 -1.547
O 0.129 -1.382 -2.412
C -1.205 0.057 -1.065
S -2.319 0.653 -2.405
C -1.256 0.840 -3.874
O -1.088 -0.296 -4.664
C -2.136 0.030 0.152
C -1.403 -0.180 1.466
Cl -2.620 -0.057 2.784
C -0.295 0.854 1.640
C 0.272 0.955 3.061
O -0.143 2.216 3.575
C 0.730 0.699 0.485
C 1.837 1.748 0.641
N 1.239 -0.691 0.395
C 2.334 -0.840 -0.561
C 1.680 -1.288 1.647
C -0.035 1.006 -0.819
H -0.958 -3.420 -1.520
H -2.472 -2.508 -1.347
H -1.373 -2.636 0.024
H -1.788 1.575 -4.473
H -0.306 1.267 -3.553
H -0.515 -0.896 -4.175
H -2.634 1.000 0.212
H -2.918 -0.718 0.031
H -1.009 -1.189 1.544
H -0.758 1.831 1.477
H -0.113 0.147 3.686
H 1.360 0.897 3.062
H 0.080 2.252 4.507
H 2.391 1.865 -0.289
H 2.549 1.479 1.420
H 1.404 2.713 0.904
H 2.498 -1.903 -0.734
H 3.269 -0.404 -0.189
H 2.089 -0.392 -1.517
H 2.540 -0.772 2.095
H 0.880 -1.327 2.381
H 1.986 -2.312 1.440
H 0.647 0.971 -1.666
H -0.422 2.025 -0.758

### CC(=O)[C@@]1(SCc2ccns2)CCN[C@H](CN)O1, C11H17N3O2S2

Harmonic vibrations (cm^-1): 24, 42, 58, 68, 77, 100, 110, 114, 136, 161, 194, 209, 252, 256, 272, 301, 307, 349, 358, 385, 415, 444, 502, 515, 517, 545, 586, 592, 607, 611, 678, 683, 768, 773, 802, 813, 833, 853, 862, 884, 891, 903, 922, 950, 967, 1001, 1013, 1044, 1058, 1064, 1087, 1135, 1151, 1165, 1167, 1183, 1212, 1222, 1236, 1241, 1262, 1280, 1298, 1332, 1337, 1359, 1375, 1380, 1394, 1405, 1446, 1453, 1460, 1465, 1472, 1478, 1501, 1502, 1508, 1560, 1652, 1768, 2969, 3030, 3042, 3050, 3053, 3057, 3105, 3106, 3112, 3122, 3125, 3167, 3196, 3222, 3503, 3508, 3596
Zero-point energy: 7.706 eV
Entropy at 298.15 K (vibrations below 60 cm^-1 counted as 60): 579.2 J/(mol K)
Rotational constants (GHz): 0.532, 0.304, 0.264

35
C11H17N3O2S2
C -1.873 -0.485 -2.278
C -0.457 -0.089 -2.590
O -0.096 0.279 -3.684
C 0.566 -0.191 -1.432
S 0.956 -1.982 -1.347
C 1.564 -2.098 0.353
C 0.500 -2.147 1.402
C 0.588 -1.742 2.709
C -0.629 -1.989 3.390
N -1.596 -2.542 2.684
S -1.062 -2.785 1.144
C 1.822 0.631 -1.689
C 1.539 2.118 -1.489
N 0.872 2.382 -0.215
C -0.302 1.581 -0.095
C -0.986 1.744 1.240
N -2.199 0.941 1.264
O -0.037 0.163 -0.208
H -1.889 -1.483 -1.841
H -2.304 0.185 -1.534
H -2.454 -0.459 -3.194
H 2.253 -1.280 0.557
H 2.141 -3.024 0.362
H 1.463 -1.290 3.152
H -0.817 -1.755 4.428
H 2.178 0.428 -2.697
H 2.590 0.309 -0.981
H 0.888 2.481 -2.286
H 2.462 2.693 -1.535
H 1.498 2.181 0.557
H -0.987 1.866 -0.901
H -0.261 1.487 2.025
H -1.248 2.794 1.354
H -2.725 1.121 2.107
H -1.960 -0.044 1.269

### CC(=O)C1(Sc2cccnn2)CCCC1, C11H14N2OS

Harmonic vibrations (cm^-1): 31, 44, 62, 78, 89, 160, 180, 193, 205, 272, 281, 303, 354, 370, 392, 459, 475, 494, 534, 575, 601, 634, 685, 752, 755, 797, 808, 844, 881, 925, 929, 941, 947, 976, 1007, 1008, 1010, 1040, 1053, 1054, 1094, 1100, 1113, 1170, 1178, 1188, 1201, 1217, 1258, 1270, 1283, 1325, 1349, 1354, 1357, 1391, 1401, 1447, 1464, 1478, 1483, 1491, 1497, 1513, 1581, 1619, 1768, 3044, 3046, 3050, 3054, 3065, 3095, 3106, 3114, 3124, 3150, 3162, 3193, 3200, 3215
Zero-point energy: 6.410 eV
Entropy at 298.15 K (vibrations below 60 cm^-1 counted as 60): 500.0 J/(mol K)
Rotational constants (GHz): 0.997, 0.389, 0.362

29
C11H14N2OS
C -2.274 0.821 1.179
C -1.528 0.924 -0.123
O -2.100 1.100 -1.174
C 0.005 0.951 -0.102
S 0.736 0.021 1.279
C 0.269 -1.628 0.916
C 0.877 -2.673 1.631
C 0.466 -3.945 1.331
C -0.511 -4.090 0.339
N -1.053 -3.069 -0.307
N -0.663 -1.824 -0.011
C 0.603 0.565 -1.475
C 1.054 1.885 -2.100
C 1.536 2.691 -0.900
C 0.444 2.434 0.138
H -3.315 1.075 1.007
H -2.203 -0.198 1.559
H -1.838 1.480 1.929
H 1.634 -2.466 2.374
H 0.878 -4.810 1.829
H -0.877 -5.064 0.046
H 1.463 -0.085 -1.320
H -0.131 0.033 -2.073
H 1.819 1.745 -2.862
H 0.199 2.382 -2.561
H 2.489 2.296 -0.544
H 1.665 3.752 -1.105
H 0.763 2.613 1.165
H -0.408 3.085 -0.061

### CC(=O)[C@@]1(Sc2ncon2)[C@H](NN)NCN[C@H]1N, C8H15N7O2S

Harmonic vibrations (cm^-1): 36, 45, 66, 77, 102, 115, 144, 164, 174, 189, 198, 232, 265, 293, 300, 316, 323, 325, 351, 374, 391, 443, 499, 520, 532, 544, 577, 620, 626, 656, 726, 739, 804, 823, 860, 895, 896, 911, 924, 935, 964, 971, 981, 1001, 1017, 1038, 1050, 1075, 1119, 1124, 1131, 1140, 1171, 1200, 1226, 1248, 1253, 1260, 1296, 1314, 1317, 1328, 1361, 1389, 1401, 1414, 1417, 1452, 1453, 1472, 1478, 1511, 1512, 1524, 1566, 1632, 1679, 1738, 3022, 3025, 3062, 3065, 3108, 3146, 3164, 3276, 3473, 3489, 3498, 3510, 3538, 3580, 3603
Zero-point energy: 7.240 eV
Entropy at 298.15 K (vibrations below 60 cm^-1 counted as 60): 557.2 J/(mol K)
Rotational constants (GHz): 0.634, 0.317, 0.283

33
C8H15N7O2S
C 0.855 2.462 0.226
C 0.132 1.309 0.860
O -0.421 1.447 1.933
C 0.012 -0.053 0.147
S -1.108 0.178 -1.310
C -2.270 1.294 -0.623
N -3.247 0.945 0.289
C -3.858 2.069 0.450
O -3.371 3.078 -0.273
N -2.293 2.549 -0.991
C 1.324 -0.631 -0.421
N 1.978 0.265 -1.349
N 3.163 -0.359 -1.858
N 0.995 -1.901 -1.070
C 0.463 -2.875 -0.112
N -0.768 -2.410 0.484
C -0.628 -1.105 1.103
N 0.230 -1.265 2.270
H 0.625 3.356 0.798
H 0.558 2.589 -0.813
H 1.924 2.264 0.231
H -4.701 2.283 1.084
H 2.004 -0.773 0.426
H 1.339 0.475 -2.108
H 3.858 0.365 -1.973
H 2.991 -0.761 -2.772
H 1.864 -2.263 -1.449
H 0.266 -3.805 -0.641
H 1.176 -3.071 0.694
H -1.487 -2.356 -0.226
H -1.631 -0.752 1.349
H 0.117 -0.463 2.874
H -0.090 -2.084 2.771

### CC(=O)[C@@]1([N+](=O)[O-])C[C@@H](O)C[C@H]1C=O, C8H11NO5

Harmonic vibrations (cm^-1): 55, 58, 92, 136, 138, 145, 161, 191, 207, 231, 260, 313, 359, 390, 430, 460, 498, 504, 573, 604, 623, 694, 730, 751, 801, 852, 861, 903, 953, 993, 999, 1030, 1050, 1054, 1086, 1104, 1129, 1170, 1191, 1213, 1264, 1286, 1301, 1317, 1339, 1363, 1389, 1396, 1402, 1418, 1467, 1468, 1485, 1490, 1497, 1600, 1760, 1780, 2956, 3058, 3061, 3068, 3075, 3096, 3131, 3141, 3146, 3178, 3753
Zero-point energy: 5.311 eV
Entropy at 298.15 K (vibrations below 60 cm^-1 counted as 60): 479.8 J/(mol K)
Rotational constants (GHz): 0.946, 0.668, 0.617

25
C8H11NO5
C -1.689 -0.855 -1.958
C -1.005 0.058 -0.988
O -1.437 1.158 -0.717
C 0.342 -0.340 -0.350
N 0.854 -1.578 -1.034
O 0.832 -2.636 -0.425
O 1.245 -1.434 -2.183
C 1.368 0.795 -0.481
C 1.140 1.716 0.736
O 0.503 2.927 0.412
C 0.325 0.878 1.750
C 0.253 -0.546 1.167
C -0.955 -1.293 1.652
O -1.917 -1.533 0.964
H -1.183 -0.784 -2.920
H -1.653 -1.889 -1.626
H -2.719 -0.529 -2.063
H 2.364 0.353 -0.439
H 1.280 1.342 -1.416
H 2.100 2.005 1.156
H -0.342 2.689 0.012
H 0.763 0.881 2.746
H -0.671 1.311 1.819
H 1.138 -1.108 1.473
H -0.934 -1.588 2.714

### CC(=O)[C@@]1([Si](C)(C)C)CCNC[C@@H](S(N)(=O)=O)C1, C11H24N2O3SSi

Harmonic vibrations (cm^-1): 57, 72, 93, 114, 131, 134, 147, 161, 169, 177, 187, 195, 201, 205, 215, 224, 228, 237, 250, 260, 273, 298, 301, 332, 363, 396, 409, 446, 467, 496, 507, 523, 556, 572, 632, 636, 652, 675, 686, 696, 702, 731, 755, 768, 773, 794, 853, 864, 865, 868, 892, 906, 916, 928, 991, 994, 1039, 1056, 1074, 1084, 1116, 1129, 1174, 1196, 1200, 1222, 1254, 1270, 1286, 1290, 1291, 1298, 1317, 1339, 1371, 1376, 1386, 1387, 1392, 1405, 1409, 1457, 1458, 1462, 1468, 1469, 1475, 1479, 1482, 1485, 1490, 1500, 1504, 1530, 1577, 1706, 3007, 3019, 3027, 3027, 3028, 3029, 3036, 3053, 3054, 3075, 3088, 3102, 3103, 3105, 3107, 3111, 3118, 3118, 3122, 3135, 3164, 3470, 3534, 3628
Zero-point energy: 9.679 eV
Entropy at 298.15 K (vibrations below 60 cm^-1 counted as 60): 612.8 J/(mol K)
Rotational constants (GHz): 0.571, 0.290, 0.251

42
C11H24N2O3SSi
C 1.162 -2.574 -0.387
C -0.048 -1.678 -0.320
O -1.142 -2.134 -0.624
C 0.105 -0.260 0.175
Si -0.280 -0.399 2.066
C -2.094 -0.754 2.310
C 0.720 -1.772 2.846
C 0.176 1.215 2.891
C 1.557 0.259 0.020
C 1.737 1.764 -0.187
N 1.469 2.250 -1.531
C 0.081 2.473 -1.856
C -0.901 1.291 -1.771
S -0.612 0.154 -3.110
N -1.932 -0.804 -3.041
O -0.704 0.872 -4.344
O 0.589 -0.580 -2.819
C -1.019 0.642 -0.383
H 1.903 -2.347 0.375
H 1.622 -2.424 -1.365
H 0.836 -3.607 -0.307
H -2.719 0.091 2.022
H -2.289 -0.968 3.362
H -2.403 -1.619 1.723
H 0.432 -2.752 2.465
H 1.793 -1.650 2.696
H 0.539 -1.771 3.923
H 1.241 1.435 2.807
H -0.063 1.142 3.955
H -0.380 2.062 2.490
H 2.026 -0.227 -0.836
H 2.152 -0.030 0.894
H 1.124 2.343 0.507
H 2.776 2.002 0.048
H 1.898 1.640 -2.214
H -0.307 3.230 -1.168
H 0.026 2.893 -2.859
H -1.889 1.690 -2.018
H -2.237 -1.053 -3.971
H -1.827 -1.584 -2.399
H -1.182 1.485 0.296
H -1.935 0.053 -0.361